## Conformers, computed (gas phase, atoms numbered as in the SMILES, hydrogens last, machine-learned potential, ±0.004 eV)

### O=C(O)COC(=O)c1cccc(C2CC2)c1

conformer,shape,energy above the lowest (eV)
1,O1-C2-O3-H17 0°; O1-C2-C4-O5 -6°; C2-C4-O5-C6 -74°; C4-O5-C6-O7 -4°; O5-C6-C8-C9 175°,0.000
2,O1-C2-O3-H17 0°; O1-C2-C4-O5 6°; C2-C4-O5-C6 74°; C4-O5-C6-O7 3°; O5-C6-C8-C9 4°,0.003
3,O1-C2-O3-H17 0°; O1-C2-C4-O5 -5°; C2-C4-O5-C6 -75°; C4-O5-C6-O7 -4°; O5-C6-C8-C9 176°,0.007
4,O1-C2-O3-H17 -3°; O1-C2-C4-O5 166°; C2-C4-O5-C6 -70°; C4-O5-C6-O7 -1°; O5-C6-C8-C9 -4°,0.031
5,O1-C2-O3-H17 -1°; O1-C2-C4-O5 7°; C2-C4-O5-C6 74°; C4-O5-C6-O7 3°; O5-C6-C8-C9 -179°,0.045

### O=C(O)COC(=O)c1cccc(Cl)c1

conformer,shape,energy above the lowest (eV)
1,O1-C2-O3-H15 0°; O1-C2-C4-O5 5°; C2-C4-O5-C6 74°; C4-O5-C6-O7 4°; O5-C6-C8-C9 -177°,0.000
2,O1-C2-O3-H15 0°; O1-C2-C4-O5 5°; C2-C4-O5-C6 75°; C4-O5-C6-O7 4°; O5-C6-C8-C9 4°,0.004
3,O1-C2-O3-H15 2°; O1-C2-C4-O5 -168°; C2-C4-O5-C6 70°; C4-O5-C6-O7 1°; O5-C6-C8-C9 -177°,0.033
4,O1-C2-O3-H15 2°; O1-C2-C4-O5 -170°; C2-C4-O5-C6 71°; C4-O5-C6-O7 1°; O5-C6-C8-C9 1°,0.037
5,O1-C2-O3-H15 0°; O1-C2-C4-O5 1°; C2-C4-O5-C6 -180°; C4-O5-C6-O7 0°; O5-C6-C8-C9 0°,0.055

### O=C(O)COC(=O)c1cccc(F)c1

conformer,shape,energy above the lowest (eV)
1,O1-C2-O3-H15 0°; O1-C2-C4-O5 5°; C2-C4-O5-C6 74°; C4-O5-C6-O7 4°; O5-C6-C8-C9 -177°,0.000
2,O1-C2-O3-H15 2°; O1-C2-C4-O5 -167°; C2-C4-O5-C6 70°; C4-O5-C6-O7 1°; O5-C6-C8-C9 -177°,0.033
3,O1-C2-O3-H15 0°; O1-C2-C4-O5 0°; C2-C4-O5-C6 -179°; C4-O5-C6-O7 0°; O5-C6-C8-C9 -1°,0.054
4,O1-C2-O3-H15 0°; O1-C2-C4-O5 165°; C2-C4-O5-C6 174°; C4-O5-C6-O7 0°; O5-C6-C8-C9 3°,0.092

### O=C(O)COC(=O)c1ccccc1

conformer,shape,energy above the lowest (eV)
1,O1-C2-O3-H14 -1°; O1-C2-C4-O5 5°; C2-C4-O5-C6 74°; C4-O5-C6-O7 5°; O5-C6-C8-C9 -178°,0.000
2,O1-C2-O3-H14 3°; O1-C2-C4-O5 -167°; C2-C4-O5-C6 70°; C4-O5-C6-O7 1°; O5-C6-C8-C9 4°,0.029
3,O1-C2-O3-H14 0°; O1-C2-C4-O5 -1°; C2-C4-O5-C6 -180°; C4-O5-C6-O7 0°; O5-C6-C8-C9 -180°,0.051
4,O1-C2-O3-H14 0°; O1-C2-C4-O5 -168°; C2-C4-O5-C6 -173°; C4-O5-C6-O7 0°; O5-C6-C8-C9 -1°,0.086

### O=C(O)c1cccc(C(=O)OCBr)c1

conformer,shape,energy above the lowest (eV)
1,O1-C2-O3-H15 0°; O1-C2-C4-C5 -2°; C7-C8-C9-O10 -1°; C8-C9-O11-C12 176°; C9-O11-C12-Br13 -84°,0.000
2,O1-C2-O3-H15 0°; O1-C2-C4-C5 1°; C7-C8-C9-O10 -179°; C8-C9-O11-C12 -180°; C9-O11-C12-Br13 180°,0.083
3,O1-C2-O3-H15 0°; O1-C2-C4-C5 179°; C7-C8-C9-O10 1°; C8-C9-O11-C12 -180°; C9-O11-C12-Br13 180°,0.090
4,O1-C2-O3-H15 0°; O1-C2-C4-C5 179°; C7-C8-C9-O10 -180°; C8-C9-O11-C12 -180°; C9-O11-C12-Br13 179°,0.096

### O=C(O)c1cccc(C(=O)OCC(F)(F)F)c1

conformer,shape,energy above the lowest (eV)
1,O1-C2-O3-H18 0°; O1-C2-C4-C5 0°; C7-C8-C9-O10 180°; C8-C9-O11-C12 -180°; C9-O11-C12-C13 -180°,0.000
2,O1-C2-O3-H18 0°; O1-C2-C4-C5 179°; C7-C8-C9-O10 -2°; C8-C9-O11-C12 180°; C9-O11-C12-C13 179°,0.008
3,O1-C2-O3-H18 0°; O1-C2-C4-C5 0°; C7-C8-C9-O10 0°; C8-C9-O11-C12 -177°; C9-O11-C12-C13 102°,0.010
4,O1-C2-O3-H18 0°; O1-C2-C4-C5 179°; C7-C8-C9-O10 180°; C8-C9-O11-C12 180°; C9-O11-C12-C13 180°,0.013
5,O1-C2-O3-H18 0°; O1-C2-C4-C5 1°; C7-C8-C9-O10 178°; C8-C9-O11-C12 177°; C9-O11-C12-C13 -103°,0.016